Conformers, calculated (gas phase, atoms numbered as in the SMILES, hydrogens last, machine-learned potential, ±0.1 kcal/mol)

O=C(Nc1ccccn1)N[C@@H](Cc1cnc[nH]1)Cc1nc(O)cs1

conformer: shape | energy above the lowest (kcal/mol)
- 1: O1-C2-N3-C4 10°; C2-N3-C4-C5 -49°; O1-C2-N10-C11 -39°; C2-N10-C11-C12 127°; N10-C11-C12-C13 -59°; hydrogen bond N3-H···N20 2.30 Å; hydrogen bond N17-H···O1 1.92 Å; hydrogen bond O22-H···N9 1.88 Å | 0.00
- 2: O1-C2-N3-C4 2°; C2-N3-C4-C5 2°; O1-C2-N10-C11 -9°; C2-N10-C11-C12 168°; N10-C11-C12-C13 -179°; hydrogen bond N17-H···N20 2.05 Å | 3.87
- 3: O1-C2-N3-C4 178°; C2-N3-C4-C5 -179°; O1-C2-N10-C11 -1°; C2-N10-C11-C12 161°; N10-C11-C12-C13 -159°; hydrogen bond N10-H···N9 1.92 Å; hydrogen bond N17-H···N20 2.28 Å | 4.09
- 4: O1-C2-N3-C4 173°; C2-N3-C4-C5 -178°; O1-C2-N10-C11 -5°; C2-N10-C11-C12 154°; N10-C11-C12-C13 65°; hydrogen bond N10-H···N9 1.89 Å | 4.13
- 5: O1-C2-N3-C4 171°; C2-N3-C4-C5 43°; O1-C2-N10-C11 -11°; C2-N10-C11-C12 163°; N10-C11-C12-C13 60°; hydrogen bond N17-H···N20 2.06 Å | 4.29

Cc1ccc([C@@H](C=O)CS(C)(=O)=O)cc1

- 1: C4-C5-C6-C7 124°; C5-C6-C7-O8 119°; C5-C6-C9-S10 68°; C6-C9-S10-C11 -83° | 0.00
- 2: C4-C5-C6-C7 128°; C5-C6-C7-O8 107°; C5-C6-C9-S10 169°; C6-C9-S10-C11 106° | 0.68
- 3: C4-C5-C6-C7 123°; C5-C6-C7-O8 115°; C5-C6-C9-S10 155°; C6-C9-S10-C11 80° | 0.87
- 4: C4-C5-C6-C7 127°; C5-C6-C7-O8 126°; C5-C6-C9-S10 83°; C6-C9-S10-C11 174° | 1.70
- 5: C4-C5-C6-C7 -53°; C5-C6-C7-O8 94°; C5-C6-C9-S10 156°; C6-C9-S10-C11 166° | 1.88

O=CCCc1ccc(C(F)(F)F)cc1

- 1: O1-C2-C3-C4 10°; C2-C3-C4-C5 77°; C3-C4-C5-C6 86°; C7-C8-C9-F10 153° | 0.00
- 2: O1-C2-C3-C4 0°; C2-C3-C4-C5 180°; C3-C4-C5-C6 89°; C7-C8-C9-F10 151° | 0.19
- 3: O1-C2-C3-C4 118°; C2-C3-C4-C5 178°; C3-C4-C5-C6 85°; C7-C8-C9-F10 30° | 1.51
- 4: O1-C2-C3-C4 133°; C2-C3-C4-C5 -63°; C3-C4-C5-C6 106°; C7-C8-C9-F10 89° | 1.73

OB(O)C1=C[C@@H]([SiH3])C1

- 1: H9-O1-B2-O3 -180°; O1-B2-O3-H10 0°; O1-B2-C4-C5 2° | 0.00
- 2: H9-O1-B2-O3 180°; O1-B2-O3-H10 180°; O1-B2-C4-C5 1° | 1.91
- 3: H9-O1-B2-O3 0°; O1-B2-O3-H10 0°; O1-B2-C4-C5 2° | 2.86